Electron affinities of radicals, calculated (isolated molecules, 298.15 K, ±0.03 eV)

radical                         anion                            electron affinity (eV)
Cc1ccoc1C(=O)NC(=O)[C]1CCCCC1S  Cc1ccoc1C(=O)NC(=O)[C-]1CCCCC1S  2.112
Cc1ccoc1C(=O)NC(=O)C1CCCCC1[S]  Cc1ccoc1C(=O)NC(=O)C1CCCCC1[S-]  2.695
Cc1ccoc1C(=O)[N]C(=O)C1CCCCC1S  Cc1ccoc1C(=O)[N-]C(=O)C1CCCCC1S  3.831